## Calculated deprotonation enthalpies (gas phase, 298.15 K, machine-learned potential, ±0.6 kcal/mol)

### CC(C)(C)c1cccc(S(=O)(=O)NCC=O)c1

ion formed: atom | deprotonation enthalpy (kcal/mol)
CC(C)(C)c1cccc(S(=O)(=O)[N-]CC=O)c1: N | 336.8
CC(C)(C)c1cccc(S(=O)(=O)N[CH-]C=O)c1: C | 337.9

### CC(C)(C)c1cccc(S(=O)(=O)NCCO)c1

CC(C)(C)c1cccc(S(=O)(=O)[N-]CCO)c1: N | 337.7

### CC(C)(C)c1cccc(S(=O)(=O)NCF)c1

CC(C)(C)c1cccc(S(=O)(=O)[N-]CF)c1: N | 335.8

### CC(C)(C)c1cccc(S(=O)(=O)NCO)c1

CC(C)(C)c1cccc(S(=O)(=O)[N-]CO)c1: N | 338.5

### CC(C)CNS(=O)(=O)c1cccc(Br)c1

CC(C)C[N-]S(=O)(=O)c1cccc(Br)c1: N | 338.1

### CC(C)CNS(=O)(=O)c1cccc(C#N)c1

CC(C)C[N-]S(=O)(=O)c1cccc(C#N)c1: N | 333.9

### CC(C)CNS(=O)(=O)c1cccc(C(=O)O)c1

CC(C)CNS(=O)(=O)c1cccc(C(=O)[O-])c1: O | 330.6
CC(C)C[N-]S(=O)(=O)c1cccc(C(=O)O)c1: N | 338.1

### CC(C)CNS(=O)(=O)c1cccc(C(C)(C)C)c1

CC(C)C[N-]S(=O)(=O)c1cccc(C(C)(C)C)c1: N | 342.7

### CC(C)CNS(=O)(=O)c1cccc(C(N)=O)c1

CC(C)C[N-]S(=O)(=O)c1cccc(C(N)=O)c1: N | 337.4
CC(C)CNS(=O)(=O)c1cccc(C([NH-])=O)c1: N | 344.8

### CC(C)CNS(=O)(=O)c1cccc(C2CC2)c1

CC(C)C[N-]S(=O)(=O)c1cccc(C2CC2)c1: N | 342.6

### CC(C)CNS(=O)(=O)c1cccc(C=O)c1

CC(C)C[N-]S(=O)(=O)c1cccc(C=O)c1: N | 336.1